Computed forces (±0.2 kcal/mol/Å), one bond to hydrogen stretched or pressed. Atoms in the order of the SMILES, hydrogens last

molecule	bond	relaxed length (Å)	length (Å)	force on H, away from its neighbour (kcal/mol/Å)	energy above the relaxed shape (kcal/mol)
CC(=O)C[C@@H]1CC[C@@H]1CCO	C7–H21	1.088	0.957	147.6	8.5
C=CO[C@@H](/C=C\CC(C)=O)[Si](C)(C)C	C13–H31	1.089	1.002	86.3	3.5
C=CCC[C@@H](C)OC(C)=O	C3–H15	1.092	1.311	-87.8	11.8